Calculated heats of reaction (isolated molecules, 298.15 K, machine-learned potential, ±0.03 eV)

reaction,reaction enthalpy (eV)
CC(C)CC(=O)CO + CO = COC(O)(CO)CC(C)C,-0.214
CC(C)CC(=O)CO + C = CC(=O)CO + CC(C)C,0.115
CNC(=O)NCC(F)(F)F + C = CCNC(=O)NC + FC(F)F,0.329
CNC(=O)NCC(F)(F)F + ClCl = O=C(NCCl)NCC(F)(F)F + Cl,-1.319